Computed conformers (isolated molecules, atoms numbered as in the SMILES, hydrogens last, ±0.4 kJ/mol)

NN[C@]1(F)CC[C@H]2[C@@H](C[C@H]2N)C1

conformer	shape	ΔE (kJ/mol)
1	H13-N1-N2-C3 30°; N1-N2-C3-F4 -54°; C9-C10-N11-H25 -74°; N2 on C3 axial; F4 on C3 equatorial; C10 on C7 equatorial; C9 on C8 equatorial	0.00
2	H13-N1-N2-C3 -82°; N1-N2-C3-F4 60°; C9-C10-N11-H25 168°; N2 on C3 axial; F4 on C3 equatorial; C10 on C7 equatorial; C9 on C8 equatorial	3.21
3	H13-N1-N2-C3 -82°; N1-N2-C3-F4 60°; C9-C10-N11-H25 -71°; N2 on C3 axial; F4 on C3 equatorial; C10 on C7 equatorial; C9 on C8 equatorial	6.68
4	H13-N1-N2-C3 88°; N1-N2-C3-F4 49°; C9-C10-N11-H25 172°	12.60
5	H13-N1-N2-C3 82°; N1-N2-C3-F4 -64°; C9-C10-N11-H25 -71°	15.39

NN[C@]1(F)CCOCS[C@@]1(B(O)O)C(=O)COc1ccccc1

conformer	shape	ΔE (kJ/mol)
1	H24-N1-N2-C3 86°; N1-N2-C3-F4 52°; S9-C10-B11-O12 -145°; C10-B11-O12-H33 -4°; C10-B11-O13-H34 -9°; hydrogen bond N2-H···O15 1.97 Å	0.00
2	H24-N1-N2-C3 75°; N1-N2-C3-F4 -64°; S9-C10-B11-O12 -129°; C10-B11-O12-H33 -9°; C10-B11-O13-H34 -177°	12.87
3	H24-N1-N2-C3 88°; N1-N2-C3-F4 49°; S9-C10-B11-O12 -123°; C10-B11-O12-H33 -178°; C10-B11-O13-H34 -2°; hydrogen bond N2-H···O15 2.11 Å	17.92
4	H24-N1-N2-C3 -175°; N1-N2-C3-F4 -71°; S9-C10-B11-O12 34°; C10-B11-O12-H33 -7°; C10-B11-O13-H34 -179°; hydrogen bond N2-H···O13 2.11 Å	40.54

NN[C@]1(N)CCCC[C@H]1O[C@@H](Cl)c1nnc(F)s1

conformer	shape	ΔE (kJ/mol)
1	H19-N1-N2-C3 155°; N1-N2-C3-N4 172°; N2-C3-N4-H22 71°; C8-C9-O10-C11 -137°; C9-O10-C11-Cl12 76°; N2 on C3 equatorial; N4 on C3 axial; O10 on C9 equatorial	0.00
2	H19-N1-N2-C3 150°; N1-N2-C3-N4 180°; N2-C3-N4-H22 -66°; C8-C9-O10-C11 -140°; C9-O10-C11-Cl12 120°; N2 on C3 equatorial; N4 on C3 axial; O10 on C9 equatorial	2.92
3	H19-N1-N2-C3 -150°; N1-N2-C3-N4 61°; N2-C3-N4-H22 -55°; C8-C9-O10-C11 -102°; C9-O10-C11-Cl12 -67°; N2 on C3 axial; N4 on C3 equatorial; O10 on C9 axial	28.00
4	H19-N1-N2-C3 148°; N1-N2-C3-N4 51°; N2-C3-N4-H22 177°; C8-C9-O10-C11 -100°; C9-O10-C11-Cl12 -70°; N2 on C3 equatorial; N4 on C3 axial; O10 on C9 equatorial	30.77
5	H19-N1-N2-C3 93°; N1-N2-C3-N4 46°; N2-C3-N4-H22 -163°; C8-C9-O10-C11 -78°; C9-O10-C11-Cl12 131°; hydrogen bond N1-H···N4 2.25 Å	33.69

NN[C@]1(N)CCCC[C@@H]1O[C@H](Cl)c1nnc(F)s1

conformer	shape	ΔE (kJ/mol)
1	H19-N1-N2-C3 136°; N1-N2-C3-N4 -66°; N2-C3-N4-H22 52°; C8-C9-O10-C11 102°; C9-O10-C11-Cl12 -91°; N2 on C3 equatorial; N4 on C3 axial; O10 on C9 axial	0.00
2	H19-N1-N2-C3 -34°; N1-N2-C3-N4 54°; N2-C3-N4-H22 40°; C8-C9-O10-C11 137°; C9-O10-C11-Cl12 -88°; N2 on C3 axial; N4 on C3 equatorial; O10 on C9 equatorial	7.44
3	H19-N1-N2-C3 89°; N1-N2-C3-N4 51°; N2-C3-N4-H22 75°; C8-C9-O10-C11 71°; C9-O10-C11-Cl12 -171°; N2 on C3 axial; N4 on C3 equatorial; O10 on C9 equatorial; hydrogen bond N1-H···N4 2.29 Å	14.07
4	H19-N1-N2-C3 85°; N1-N2-C3-N4 -44°; N2-C3-N4-H22 54°; C8-C9-O10-C11 147°; C9-O10-C11-Cl12 -83°; N2 on C3 equatorial; N4 on C3 axial; O10 on C9 axial	17.63
5	H19-N1-N2-C3 146°; N1-N2-C3-N4 55°; N2-C3-N4-H22 56°; C8-C9-O10-C11 167°; C9-O10-C11-Cl12 -58°; N2 on C3 equatorial; N4 on C3 axial; O10 on C9 axial	18.19

NN[C@]1(N)CCN[C@H]2CNCC[C@H]21

conformer	shape	ΔE (kJ/mol)
1	H14-N1-N2-C3 93°; N1-N2-C3-N4 -51°; N2-C3-N4-H17 -60°; N2 on C3 axial; N4 on C3 equatorial; C9 on C8 equatorial; C12 on C13 axial; N7 on C8 axial; C3 on C13 equatorial	0.00
2	H14-N1-N2-C3 94°; N1-N2-C3-N4 65°; N2-C3-N4-H17 -57°; N2 on C3 axial; N4 on C3 equatorial; C9 on C8 equatorial; C12 on C13 axial; N7 on C8 axial; C3 on C13 equatorial	0.80
3	H14-N1-N2-C3 -87°; N1-N2-C3-N4 -52°; N2-C3-N4-H17 -52°; N2 on C3 axial; N4 on C3 equatorial; C9 on C8 equatorial; C12 on C13 axial; N7 on C8 axial; C3 on C13 equatorial	2.68
4	H14-N1-N2-C3 72°; N1-N2-C3-N4 -59°; N2-C3-N4-H17 170°; N2 on C3 axial; N4 on C3 equatorial; C9 on C8 equatorial; C12 on C13 axial; N7 on C8 axial; C3 on C13 equatorial	4.55
5	H14-N1-N2-C3 -83°; N1-N2-C3-N4 66°; N2-C3-N4-H17 -68°; N2 on C3 axial; N4 on C3 equatorial; C9 on C8 equatorial; C12 on C13 axial; N7 on C8 axial; C3 on C13 equatorial	6.20

NN[C@]1(N)CCN[C@H]2CNCC[C@@H]21

conformer	shape	ΔE (kJ/mol)
1	H14-N1-N2-C3 -92°; N1-N2-C3-N4 53°; N2-C3-N4-H17 -72°; N2 on C3 axial; N4 on C3 equatorial; C9 on C8 equatorial; C12 on C13 equatorial; N7 on C8 equatorial; C3 on C13 equatorial	0.00
2	H14-N1-N2-C3 -98°; N1-N2-C3-N4 -49°; N2-C3-N4-H17 49°; N2 on C3 axial; N4 on C3 equatorial; C9 on C8 equatorial; C12 on C13 equatorial; N7 on C8 equatorial; C3 on C13 equatorial	10.05
3	H14-N1-N2-C3 -92°; N1-N2-C3-N4 173°; N2-C3-N4-H17 -180°; N2 on C3 axial; N4 on C3 equatorial; C9 on C8 equatorial; C12 on C13 equatorial; N7 on C8 equatorial; C3 on C13 equatorial	18.84